Conformers of C=C[C@@]1(C(=O)Oc2cnncc2OC)CN[C@H](Cl)[C@@H]1SCCl, computed (gas phase, atoms numbered as in the SMILES, hydrogens last, ±0.4 kJ/mol)

conformer,shape,ΔE (kJ/mol)
1,C1-C2-C3-C4 -120°; C2-C3-C4-O5 117°; C3-C4-O6-C7 178°; C4-O6-C7-C8 113°; C11-C12-O13-C14 -4°,0.0
2,C1-C2-C3-C4 -139°; C2-C3-C4-O5 153°; C3-C4-O6-C7 -174°; C4-O6-C7-C8 60°; C11-C12-O13-C14 0°,0.1
3,C1-C2-C3-C4 169°; C2-C3-C4-O5 17°; C3-C4-O6-C7 -177°; C4-O6-C7-C8 118°; C11-C12-O13-C14 -4°,2.1
4,C1-C2-C3-C4 129°; C2-C3-C4-O5 140°; C3-C4-O6-C7 178°; C4-O6-C7-C8 112°; C11-C12-O13-C14 -4°,3.3
5,C1-C2-C3-C4 -95°; C2-C3-C4-O5 124°; C3-C4-O6-C7 178°; C4-O6-C7-C8 112°; C11-C12-O13-C14 -4°,11.5